**Conformers, calculated (gas phase, atoms numbered as in the SMILES, hydrogens last, ±0.004 eV)**

**C=C[C@H](c1ccccc1)S(C)(=O)=O**

{"conformer": "1", "shape": "C1-C2-C3-C4 -8°; C2-C3-C4-C5 -61°; C2-C3-S10-C11 -178°", "delta_e_ev": 0.000}
{"conformer": "2", "shape": "C1-C2-C3-C4 -133°; C2-C3-C4-C5 -56°; C2-C3-S10-C11 174°", "delta_e_ev": 0.000}
{"conformer": "3", "shape": "C1-C2-C3-C4 -123°; C2-C3-C4-C5 -52°; C2-C3-S10-C11 -62°", "delta_e_ev": 0.019}
{"conformer": "4", "shape": "C1-C2-C3-C4 -17°; C2-C3-C4-C5 -45°; C2-C3-S10-C11 69°", "delta_e_ev": 0.045}
{"conformer": "5", "shape": "C1-C2-C3-C4 120°; C2-C3-C4-C5 124°; C2-C3-S10-C11 179°", "delta_e_ev": 0.085}

**C[C@H]1[C@H]2C[C@H]3CCN[C@H]3O[C@H]2CC[C@@H]1NO**

{"conformer": "1", "shape": "C13-C14-N15-O16 71°; C14-N15-O16-H38 -123°", "delta_e_ev": 0.000}
{"conformer": "2", "shape": "C13-C14-N15-O16 71°; C14-N15-O16-H38 -123°", "delta_e_ev": 0.064}
{"conformer": "3", "shape": "C13-C14-N15-O16 165°; C14-N15-O16-H38 -123°", "delta_e_ev": 0.077}
{"conformer": "4", "shape": "C13-C14-N15-O16 -57°; C14-N15-O16-H38 -125°", "delta_e_ev": 0.097}
{"conformer": "5", "shape": "C13-C14-N15-O16 67°; C14-N15-O16-H38 -123°", "delta_e_ev": 0.120}

**C[C@H]1[C@H]2C[C@H]3CCN[C@H]3O[C@@H]2CC[C@H]1NO**

{"conformer": "1", "shape": "C13-C14-N15-O16 -165°; C14-N15-O16-H38 -126°; C1 on C2 axial; C4 on C3 equatorial; O10 on C11 equatorial; N15 on C14 equatorial; C2 on C3 equatorial; C6 on C5 equatorial; N8 on C9 axial; C12 on C11 equatorial", "delta_e_ev": 0.000}
{"conformer": "2", "shape": "C13-C14-N15-O16 -60°; C14-N15-O16-H38 -124°; C1 on C2 axial; C4 on C3 equatorial; O10 on C11 equatorial; N15 on C14 equatorial; C2 on C3 equatorial; C6 on C5 equatorial; N8 on C9 axial; C12 on C11 equatorial", "delta_e_ev": 0.039}

**C[C@H]1[C@H]2C[C@H]3CCN[C@@H]3O[C@@H]2CC[C@H]1NO**

{"conformer": "1", "shape": "C13-C14-N15-O16 -165°; C14-N15-O16-H38 -125°; C1 on C2 axial; C4 on C3 equatorial; O10 on C11 equatorial; N15 on C14 equatorial; C2 on C3 equatorial; C6 on C5 equatorial; N8 on C9 equatorial; C12 on C11 equatorial", "delta_e_ev": 0.000}
{"conformer": "2", "shape": "C13-C14-N15-O16 -74°; C14-N15-O16-H38 125°; C1 on C2 axial; C4 on C3 equatorial; O10 on C11 equatorial; N15 on C14 equatorial; C2 on C3 equatorial; C6 on C5 equatorial; N8 on C9 equatorial; C12 on C11 equatorial", "delta_e_ev": 0.022}
{"conformer": "3", "shape": "C13-C14-N15-O16 174°; C14-N15-O16-H38 125°; C1 on C2 axial; C4 on C3 equatorial; O10 on C11 equatorial; N15 on C14 equatorial; C2 on C3 equatorial; C6 on C5 equatorial; N8 on C9 equatorial; C12 on C11 equatorial", "delta_e_ev": 0.046}
{"conformer": "4", "shape": "C13-C14-N15-O16 -60°; C14-N15-O16-H38 -124°; C1 on C2 axial; C4 on C3 equatorial; O10 on C11 equatorial; N15 on C14 equatorial; C2 on C3 equatorial; C6 on C5 equatorial; N8 on C9 equatorial; C12 on C11 equatorial", "delta_e_ev": 0.076}
{"conformer": "5", "shape": "C13-C14-N15-O16 59°; C14-N15-O16-H38 -123°; C1 on C2 axial; C4 on C3 equatorial; O10 on C11 equatorial; N15 on C14 equatorial; C2 on C3 equatorial; C6 on C5 equatorial; N8 on C9 equatorial; C12 on C11 equatorial", "delta_e_ev": 0.109}

**C=C/C=C(/C(=O)c1ccncc1)[S@](C)=O**

{"conformer": "1", "shape": "C1-C2-C3-C4 -175°; C3-C4-C5-O6 -152°; C4-C5-C7-C8 35°; C3-C4-S13-C14 94°", "delta_e_ev": 0.000}
{"conformer": "2", "shape": "C1-C2-C3-C4 177°; C3-C4-C5-O6 119°; C4-C5-C7-C8 157°; C3-C4-S13-C14 -119°", "delta_e_ev": 0.096}
{"conformer": "3", "shape": "C1-C2-C3-C4 -177°; C3-C4-C5-O6 -44°; C4-C5-C7-C8 -24°; C3-C4-S13-C14 76°", "delta_e_ev": 0.123}
{"conformer": "4", "shape": "C1-C2-C3-C4 -177°; C3-C4-C5-O6 -41°; C4-C5-C7-C8 156°; C3-C4-S13-C14 83°", "delta_e_ev": 0.125}

**CC[C@H]1CC[C@H]1Cc1ccccc1**

{"conformer": "1", "shape": "C1-C2-C3-C4 -178°; C5-C6-C7-C8 -75°; C6-C7-C8-C9 102°", "delta_e_ev": 0.000}
{"conformer": "2", "shape": "C1-C2-C3-C4 76°; C5-C6-C7-C8 -70°; C6-C7-C8-C9 -84°", "delta_e_ev": 0.004}
{"conformer": "3", "shape": "C1-C2-C3-C4 75°; C5-C6-C7-C8 179°; C6-C7-C8-C9 -115°", "delta_e_ev": 0.009}
{"conformer": "4", "shape": "C1-C2-C3-C4 175°; C5-C6-C7-C8 179°; C6-C7-C8-C9 -122°", "delta_e_ev": 0.018}
{"conformer": "5", "shape": "C1-C2-C3-C4 179°; C5-C6-C7-C8 -64°; C6-C7-C8-C9 -83°", "delta_e_ev": 0.033}